Calculated bond dissociation enthalpy by substituent (isolated molecules, 298.15 K, ±2 kJ/mol):

substituent: molecule, product, bond dissociation enthalpy (kJ/mol)
- H: C#CCCCN, C#CCCC[NH] + [H], 415
- amino: C#CCC(N)CN, C#CCC(N)C[NH] + [H], 417
- 4-(trifluoromethyl)phenyl: C#CCC(CN)c1ccc(C(F)(F)F)cc1, C#CCC(C[NH])c1ccc(C(F)(F)F)cc1 + [H], 418
- 4-fluorophenyl: C#CCC(CN)c1ccc(F)cc1, C#CCC(C[NH])c1ccc(F)cc1 + [H], 419
- fluoro: C#CCC(F)CN, C#CCC(F)C[NH] + [H], 422

- ethynyl: C#CCN=C=S, C#C[CH2] + [N]=C=S, 245
- 4-fluorophenyl: Fc1ccc(CN=C=S)cc1, [CH2]c1ccc(F)cc1 + [N]=C=S, 255
- 4-methoxyphenyl: COc1ccc(CN=C=S)cc1, [CH2]c1ccc(OC)cc1 + [N]=C=S, 255
- nitro: O=[N+]([O-])CN=C=S, [CH2][N+](=O)[O-] + [N]=C=S, 291
- cyclobutyl: S=C=NCC1CCC1, [N]=C=S + [CH2]C1CCC1, 309

- acetyl: CC(=O)CC(O)CCc1ccccc1, CC(=O)[CH]C(O)CCc1ccccc1 + [H], 393
- tert-butyl: CC(C)(C)CC(O)CCc1ccccc1, CC(C)(C)[CH]C(O)CCc1ccccc1 + [H], 411
- nitro: O=[N+]([O-])CC(O)CCc1ccccc1, O=[N+]([O-])[CH]C(O)CCc1ccccc1 + [H], 411
- isopropyl: CC(C)CC(O)CCc1ccccc1, CC(C)[CH]C(O)CCc1ccccc1 + [H], 415
- H: CC(O)CCc1ccccc1, [CH2]C(O)CCc1ccccc1 + [H], 427